## Proton affinities, calculated (isolated molecules, 298.15 K, from a machine-learned potential, ±0.02 eV)

### C#CCNS(C)(=O)=O

ion formed	atom	proton affinity (eV)
C#CCNS(C)(=O)=[OH+]	O	8.387

### C#CCS(=O)(=O)NC

ion formed	atom	proton affinity (eV)
C#CCS(=O)(=[OH+])NC	O	8.242

### C#CCS(=O)(=O)NCC

ion formed	atom	proton affinity (eV)
C#CCS(=O)(=[OH+])NCC	O	8.366

### C#CCS(=O)(=O)NCO

ion formed	atom	proton affinity (eV)
C#CCS(=O)(=[OH+])NCO	O	8.324
C#CCS(=O)(=O)NC[OH2+]	O	8.264

### C#CCS(=O)(=O)NCS

ion formed	atom	proton affinity (eV)
C#CCS(=O)(=[OH+])NCS	O	8.321
C#CCS(=O)(=O)NC[SH2+]	S	8.175

### C=CCNS(=O)(=O)CS

ion formed	atom	proton affinity (eV)
C=CCNS(=O)(=[OH+])CS	O	8.414
C=CCNS(=O)(=O)C[SH2+]	S	8.039